**Computed conformers (isolated molecules, atoms numbered as in the SMILES, hydrogens last, ±0.1 kcal/mol)**

CC(=O)CCOC(=N)COC(F)(F)F

conformer	shape	relative energy (kcal/mol)
1	C1-C2-C4-C5 -163°; C2-C4-C5-O6 69°; C4-C5-O6-C7 -174°; C5-O6-C7-N8 -5°; O6-C7-C9-O10 177°	0.00
2	C1-C2-C4-C5 180°; C2-C4-C5-O6 -180°; C4-C5-O6-C7 179°; C5-O6-C7-N8 0°; O6-C7-C9-O10 -180°	0.52
3	C1-C2-C4-C5 -45°; C2-C4-C5-O6 -58°; C4-C5-O6-C7 178°; C5-O6-C7-N8 -1°; O6-C7-C9-O10 179°	0.70
4	C1-C2-C4-C5 -70°; C2-C4-C5-O6 -47°; C4-C5-O6-C7 -77°; C5-O6-C7-N8 -8°; O6-C7-C9-O10 175°	0.90
5	C1-C2-C4-C5 -69°; C2-C4-C5-O6 -46°; C4-C5-O6-C7 -77°; C5-O6-C7-N8 -9°; O6-C7-C9-O10 176°	1.24

C=C[C@H](S/C=C/C(C)=O)C(F)(F)F

conformer	shape	relative energy (kcal/mol)
1	C1-C2-C3-S4 -115°; C2-C3-S4-C5 64°; C3-S4-C5-C6 175°; C5-C6-C7-C8 -179°; C2-C3-C10-F11 61°	0.00
2	C1-C2-C3-S4 -119°; C2-C3-S4-C5 158°; C3-S4-C5-C6 176°; C5-C6-C7-C8 179°; C2-C3-C10-F11 179°	0.38
3	C1-C2-C3-S4 116°; C2-C3-S4-C5 -54°; C3-S4-C5-C6 -174°; C5-C6-C7-C8 -2°; C2-C3-C10-F11 -55°	0.42
4	C1-C2-C3-S4 -116°; C2-C3-S4-C5 63°; C3-S4-C5-C6 166°; C5-C6-C7-C8 1°; C2-C3-C10-F11 -59°	0.58
5	C1-C2-C3-S4 -118°; C2-C3-S4-C5 161°; C3-S4-C5-C6 179°; C5-C6-C7-C8 2°; C2-C3-C10-F11 57°	0.69